Calculated conformers (gas phase, atoms numbered as in the SMILES, hydrogens last, from a machine-learned potential, ±0.1 kcal/mol):

CC(=O)CC[C@@H](CC=O)S(C)(=O)=O:

| conformer | shape | relative energy (kcal/mol) |
| --- | --- | --- |
| 1 | C1-C2-C4-C5 -164°; C2-C4-C5-C6 64°; C4-C5-C6-C7 75°; C5-C6-C7-C8 -88°; C6-C7-C8-O9 -2° | 0.00 |
| 2 | C1-C2-C4-C5 168°; C2-C4-C5-C6 -81°; C4-C5-C6-C7 73°; C5-C6-C7-C8 -86°; C6-C7-C8-O9 -5° | 0.48 |
| 3 | C1-C2-C4-C5 158°; C2-C4-C5-C6 -58°; C4-C5-C6-C7 170°; C5-C6-C7-C8 59°; C6-C7-C8-O9 3° | 1.53 |
| 4 | C1-C2-C4-C5 176°; C2-C4-C5-C6 -68°; C4-C5-C6-C7 146°; C5-C6-C7-C8 -153°; C6-C7-C8-O9 -1° | 1.72 |
| 5 | C1-C2-C4-C5 -174°; C2-C4-C5-C6 64°; C4-C5-C6-C7 57°; C5-C6-C7-C8 46°; C6-C7-C8-O9 -110° | 2.26 |

COC(=O)CC(=O)OCN:

| conformer | shape | relative energy (kcal/mol) |
| --- | --- | --- |
| 1 | C1-O2-C3-O4 -1°; O2-C3-C5-C6 177°; C3-C5-C6-O7 102°; C5-C6-O8-C9 175°; C6-O8-C9-N10 -173° | 0.00 |
| 2 | C1-O2-C3-O4 0°; O2-C3-C5-C6 180°; C3-C5-C6-O7 98°; C5-C6-O8-C9 174°; C6-O8-C9-N10 -177° | 0.00 |
| 3 | C1-O2-C3-O4 0°; O2-C3-C5-C6 -177°; C3-C5-C6-O7 100°; C5-C6-O8-C9 173°; C6-O8-C9-N10 -173° | 0.01 |
| 4 | C1-O2-C3-O4 -4°; O2-C3-C5-C6 -78°; C3-C5-C6-O7 -6°; C5-C6-O8-C9 179°; C6-O8-C9-N10 -178° | 0.14 |
| 5 | C1-O2-C3-O4 3°; O2-C3-C5-C6 75°; C3-C5-C6-O7 -163°; C5-C6-O8-C9 178°; C6-O8-C9-N10 178° | 0.33 |

CC(C)c1ccc(/C=N/O)cc1/C=N\O:

| conformer | shape | relative energy (kcal/mol) |
| --- | --- | --- |
| 1 | C1-C2-C4-C5 61°; C6-C7-C8-N9 2°; C8-N9-O10-H26 -180°; C11-C12-C13-N14 -118°; C13-N14-O15-H29 178° | 0.00 |
| 2 | C1-C2-C4-C5 74°; C6-C7-C8-N9 0°; C8-N9-O10-H26 -179°; C11-C12-C13-N14 45°; C13-N14-O15-H29 176° | 0.19 |
| 3 | C1-C2-C4-C5 -76°; C6-C7-C8-N9 179°; C8-N9-O10-H26 -180°; C11-C12-C13-N14 -47°; C13-N14-O15-H29 -178° | 0.63 |
| 4 | C1-C2-C4-C5 -91°; C6-C7-C8-N9 0°; C8-N9-O10-H26 -180°; C11-C12-C13-N14 -111°; C13-N14-O15-H29 178° | 0.65 |